Bond strengths of CS(=O)C=NC(=O)CCCO (computed, gas phase, 298.15 K, some bonds left out, from a machine-learned potential, ±0.5 kcal/mol)

bond,radicals formed,bond dissociation enthalpy (kcal/mol)
O-H,CS(=O)C=NC(=O)CCC[O] + hydrogen atom ([H]),107.7
C-H,[CH2]S(=O)C=NC(=O)CCCO + hydrogen atom ([H]),101.4
C-H,CS(=O)C=NC(=O)C[CH]CO + hydrogen atom ([H]),100.7
C-O,[CH2]CCC(=O)N=CS(C)=O + hydroxyl radical ([OH]),98.3
C-H,CS(=O)C=NC(=O)CC[CH]O + hydrogen atom ([H]),97.6
C-H,CS(=O)[C]=NC(=O)CCCO + hydrogen atom ([H]),94.9
C-H,CS(=O)C=NC(=O)[CH]CCO + hydrogen atom ([H]),93.3
C-C,[CH2]CC(=O)N=CS(C)=O + [CH2]O,91.1
C-C,[CH2]C(=O)N=CS(C)=O + [CH2]CO,90.3
C-C,CS(=O)C=N[C]=O + [CH2]CCO,72.5
C-S,methyl radical ([CH3]) + O=[S]C=NC(=O)CCCO,55.1
C-S,C[S]=O + [CH]=NC(=O)CCCO,54.6